Calculated positions (Å) and forces (eV/Å, ±0.009), a distorted molecule. Atoms in the order of the SMILES, hydrogens last

Nc1ccc(CC(=O)C(=O)CO)cc1

Energy above the relaxed shape: 3.754 eV

25
positions, forces
N -1.414 -2.801 2.858 -7.734 3.806 -3.188
C -0.891 -1.732 2.136 -2.258 4.114 -2.580
C 0.393 -1.258 2.180 0.481 -5.792 3.882
C 0.891 -0.129 1.644 5.171 -1.781 2.715
C 0.096 0.634 1.006 -3.181 3.731 -3.271
C 0.573 1.810 0.296 1.273 6.556 1.035
C 1.321 1.546 -0.965 0.560 -1.677 1.180
O 2.530 1.359 -0.980 -1.045 0.440 -0.859
C 0.386 1.183 -2.155 -0.099 2.421 1.322
O -0.765 1.590 -2.199 0.677 -0.657 -0.016
C 1.063 0.502 -3.199 0.258 -4.001 -3.723
O 0.177 0.190 -4.356 -0.111 1.536 1.986
C -1.255 0.304 0.868 -1.130 5.501 -4.327
C -1.802 -0.754 1.300 -2.065 -8.657 4.847
H -0.810 -3.464 2.882 4.880 -5.601 0.581
H -2.307 -3.209 2.239 2.990 1.333 2.372
H 1.043 -1.967 2.844 -0.626 1.563 -1.249
H 1.969 0.058 1.899 -1.196 0.225 -0.805
H -0.197 2.635 -0.016 0.652 -1.948 0.806
H 1.296 2.527 1.030 -1.496 -2.181 -1.910
H 1.410 -0.528 -2.868 -0.346 1.172 0.180
H 1.998 0.951 -3.556 -0.430 0.439 0.259
H -0.665 0.650 -4.093 0.993 -0.654 -0.561
H -1.984 0.946 0.190 1.965 -0.825 1.463
H -2.900 -1.091 1.222 1.815 0.937 -0.138